Conformers (calculated, isolated molecules, atoms numbered as in the SMILES, hydrogens last, machine-learned potential, ±0.1 kcal/mol)

**COc1ccc(/C=C/[C@H]2S[C@@H](C(N)=O)N[C@@H]2Cl)cc1**

{"conformer": "1", "shape": "C1-O2-C3-C4 0°; C5-C6-C7-C8 -178°; C7-C8-C9-S10 117°; S10-C11-C12-N13 9°; C11-C12-N13-H29 174°", "relative_energy_kcal_per_mol": 0.00}
{"conformer": "2", "shape": "C1-O2-C3-C4 -180°; C5-C6-C7-C8 6°; C7-C8-C9-S10 124°; S10-C11-C12-N13 -83°; C11-C12-N13-H29 170°; hydrogen bond N15-H···O14 2.10 Å", "relative_energy_kcal_per_mol": 0.72}
{"conformer": "3", "shape": "C1-O2-C3-C4 179°; C5-C6-C7-C8 -169°; C7-C8-C9-S10 -113°; S10-C11-C12-N13 93°; C11-C12-N13-H29 -167°", "relative_energy_kcal_per_mol": 1.89}
{"conformer": "4", "shape": "C1-O2-C3-C4 0°; C5-C6-C7-C8 -165°; C7-C8-C9-S10 -95°; S10-C11-C12-N13 15°; C11-C12-N13-H29 2°", "relative_energy_kcal_per_mol": 2.04}

**COc1ccc(/C=N/O)c(P(C)C)n1**

{"conformer": "1", "shape": "C1-O2-C3-C4 180°; C5-C6-C7-N8 0°; C7-N8-O9-H21 -180°; C6-C10-P11-C12 130°", "relative_energy_kcal_per_mol": 0.00}
{"conformer": "2", "shape": "C1-O2-C3-C4 180°; C5-C6-C7-N8 10°; C7-N8-O9-H21 -180°; C6-C10-P11-C12 101°", "relative_energy_kcal_per_mol": 0.33}
{"conformer": "3", "shape": "C1-O2-C3-C4 -180°; C5-C6-C7-N8 -160°; C7-N8-O9-H21 179°; C6-C10-P11-C12 171°", "relative_energy_kcal_per_mol": 1.97}

**COc1ccc(/C=N\O)c(P(C)C)n1**

{"conformer": "1", "shape": "C1-O2-C3-C4 180°; C5-C6-C7-N8 -33°; C7-N8-O9-H21 -177°; C6-C10-P11-C12 -75°", "relative_energy_kcal_per_mol": 0.00}
{"conformer": "2", "shape": "C1-O2-C3-C4 180°; C5-C6-C7-N8 27°; C7-N8-O9-H21 177°; C6-C10-P11-C12 117°", "relative_energy_kcal_per_mol": 0.55}

**COc1ccc(/C=N/O)c2c(C(=O)N[C@H]3CCCCO3)[nH]nc12**

{"conformer": "1", "shape": "C1-O2-C3-C4 0°; C5-C6-C7-N8 -177°; C7-N8-O9-H30 177°; C10-C11-C12-O13 173°; C11-C12-N14-C15 173°; hydrogen bond O9-H···O20 2.27 Å; hydrogen bond N14-H···N8 1.67 Å", "relative_energy_kcal_per_mol": 0.00}
{"conformer": "2", "shape": "C1-O2-C3-C4 -152°; C5-C6-C7-N8 179°; C7-N8-O9-H30 -180°; C10-C11-C12-O13 175°; C11-C12-N14-C15 174°; hydrogen bond N14-H···N8 1.65 Å", "relative_energy_kcal_per_mol": 2.06}
{"conformer": "3", "shape": "C1-O2-C3-C4 176°; C5-C6-C7-N8 -39°; C7-N8-O9-H30 -179°; C10-C11-C12-O13 168°; C11-C12-N14-C15 178°; N14 on C15 axial", "relative_energy_kcal_per_mol": 2.25}
{"conformer": "4", "shape": "C1-O2-C3-C4 0°; C5-C6-C7-N8 -42°; C7-N8-O9-H30 176°; C10-C11-C12-O13 160°; C11-C12-N14-C15 172°; N14 on C15 axial", "relative_energy_kcal_per_mol": 2.42}
{"conformer": "5", "shape": "C1-O2-C3-C4 -1°; C5-C6-C7-N8 42°; C7-N8-O9-H30 -180°; C10-C11-C12-O13 -166°; C11-C12-N14-C15 173°", "relative_energy_kcal_per_mol": 3.62}